**Calculated tautomers (gas phase, 298.15 K, machine-learned potential, ±0.6 kcal/mol)**

tautomer A: tautomer B; ΔH (A to B) (kcal/mol); ΔG (A to B) (kcal/mol)
- COC(=O)c1nc(C2CC2)c[nH]1: COC(=O)c1ncc(C2CC2)[nH]1; -0.2; -0.3
- COC(=O)c1nc(C2CC2)c[nH]1: COC(O)=c1ncc(=C2CC2)[nH]1; 53.2; 52.2
- COC(=O)c1nc(C2CC2)c[nH]1: COC(=O)C1N=CC(C2CC2)=N1; 19.0; 19.0
- COC(=O)c1nc(C2CC2)c[nH]1: COC(O)=C1N=CC(C2CC2)=N1; 21.0; 21.5
- COC(=O)c1nc(Cc2ccccc2)c[nH]1: COC(=O)C1N=CC(Cc2ccccc2)=N1; 20.1; 20.1
- COC(=O)c1nc(Cc2ccccc2)c[nH]1: COC(O)=c1ncc(=Cc2ccccc2)[nH]1; 38.4; 38.1
- COC(=O)c1nc(Cc2ccccc2)c[nH]1: COC(O)=C1N=CC(Cc2ccccc2)=N1; 23.4; 24.0
- COC(=O)c1nc(Cc2ccccc2)c[nH]1: COC(=O)c1ncc(Cc2ccccc2)[nH]1; 0.7; 0.7